## Calculated isomers (gas phase, 298.15 K)

### C9H6N2OS (±2 kJ/mol)

isomer,ΔH relative to the lowest isomer listed (kJ/mol)
O=C(c1ccccc1)c1ncns1,0.0
N#CCc1cc(-c2cccs2)on1,154.1

### C13H23O4P (±1.2 kJ/mol)

isomer,ΔH relative to the lowest isomer listed (kJ/mol)
CO[C@H]1C[C@H](P(C)C)C[C@@H]1C(=O)O[C@H]1CCCO1,0.0
CO[C@H]1C[C@@H](P(C)C)C[C@H]1C(=O)O[C@@H]1CCCO1,1.6
CO[C@H]1C[C@@H](P(C)C)C[C@H]1C(=O)O[C@H]1CCCO1,2.5
CO[C@H]1C[C@H](P(C)C)C[C@H]1C(=O)O[C@H]1CCCO1,2.9

### C9H11P (±0.8 kJ/mol)

isomer,ΔH relative to the lowest isomer listed (kJ/mol)
P/C=C/Cc1ccccc1,0.0
P/C=C\Cc1ccccc1,5.3